Conformers, calculated (isolated molecules, atoms numbered as in the SMILES, hydrogens last, machine-learned potential, ±0.1 kcal/mol)

O=C(Oc1cc(Cc2ncns2)[nH]n1)c1cnc(B(O)O)cn1:

conformer: shape, ΔE (kcal/mol)
- 1: O1-C2-O3-C4 -1°; C2-O3-C4-C5 -33°; C5-C6-C7-C8 141°; C6-C7-C8-N9 50°; O1-C2-C15-C16 -8°; hydrogen bond N13-H···N9 2.27 Å; hydrogen bond O20-H···N17 2.28 Å, 0.00
- 2: O1-C2-O3-C4 -1°; C2-O3-C4-C5 -25°; C5-C6-C7-C8 -142°; C6-C7-C8-N9 -52°; O1-C2-C15-C16 -7°; hydrogen bond N13-H···N9 2.27 Å; hydrogen bond O20-H···N17 2.23 Å, 3.60
- 3: O1-C2-O3-C4 0°; C2-O3-C4-C5 1°; C5-C6-C7-C8 -142°; C6-C7-C8-N9 -52°; O1-C2-C15-C16 -178°; hydrogen bond N13-H···N9 2.27 Å; hydrogen bond O20-H···N17 2.23 Å, 3.69
- 4: O1-C2-O3-C4 -1°; C2-O3-C4-C5 -22°; C5-C6-C7-C8 -93°; C6-C7-C8-N9 78°; O1-C2-C15-C16 0°; hydrogen bond O21-H···N17 2.23 Å, 7.03
- 5: O1-C2-O3-C4 1°; C2-O3-C4-C5 -14°; C5-C6-C7-C8 132°; C6-C7-C8-N9 -79°; O1-C2-C15-C16 -6°, 10.68

CS(=O)(=O)c1cccc(NO)c1:

- 1: C1-S2-C5-C6 89°; C8-C9-N10-O11 25°; C9-N10-O11-H20 -124°, 0.00
- 2: C1-S2-C5-C6 -92°; C8-C9-N10-O11 157°; C9-N10-O11-H20 120°, 0.00
- 3: C1-S2-C5-C6 84°; C8-C9-N10-O11 -28°; C9-N10-O11-H20 123°, 0.14
- 4: C1-S2-C5-C6 -93°; C8-C9-N10-O11 -160°; C9-N10-O11-H20 -122°, 0.36

C=C(C)C[C@](O)(C#N)S(C)(=O)=O:

- 1: C1-C2-C4-C5 -94°; C2-C4-C5-O6 51°; C4-C5-O6-H20 -25°; C4-C5-S9-C10 -176°, 0.00
- 2: C1-C2-C4-C5 101°; C2-C4-C5-O6 63°; C4-C5-O6-H20 68°; C4-C5-S9-C10 170°; hydrogen bond O6-H···O11 2.26 Å, 0.39
- 3: C1-C2-C4-C5 97°; C2-C4-C5-O6 173°; C4-C5-O6-H20 161°; C4-C5-S9-C10 90°; hydrogen bond O6-H···O11 2.10 Å, 0.72
- 4: C1-C2-C4-C5 -4°; C2-C4-C5-O6 62°; C4-C5-O6-H20 61°; C4-C5-S9-C10 172°, 1.23
- 5: C1-C2-C4-C5 97°; C2-C4-C5-O6 63°; C4-C5-O6-H20 165°; C4-C5-S9-C10 82°; hydrogen bond O6-H···O12 2.19 Å, 1.31

NCc1ncncc1CC[C@H](F)c1ccc(O)cc1/C=N\O:

- 1: H23-N1-C2-C3 -51°; N1-C2-C3-N4 76°; C7-C8-C9-C10 -65°; C8-C9-C10-C11 -62°; C9-C10-C11-F12 -63°, 0.00
- 2: H23-N1-C2-C3 42°; N1-C2-C3-N4 -11°; C7-C8-C9-C10 50°; C8-C9-C10-C11 49°; C9-C10-C11-F12 163°, 0.77
- 3: H23-N1-C2-C3 -65°; N1-C2-C3-N4 106°; C7-C8-C9-C10 98°; C8-C9-C10-C11 -60°; C9-C10-C11-F12 -64°, 2.05
- 4: H23-N1-C2-C3 61°; N1-C2-C3-N4 -78°; C7-C8-C9-C10 104°; C8-C9-C10-C11 161°; C9-C10-C11-F12 59°, 2.13

CC(=O)OCCC(=O)C1(C(C)=O)CC1:

- 1: C1-C2-O4-C5 -179°; C2-O4-C5-C6 80°; O4-C5-C6-C7 -179°; C5-C6-C7-O8 -81°; C6-C7-C9-C10 -165°, 0.00
- 2: C1-C2-O4-C5 177°; C2-O4-C5-C6 -179°; O4-C5-C6-C7 63°; C5-C6-C7-O8 43°; C6-C7-C9-C10 -47°, 1.31
- 3: C1-C2-O4-C5 180°; C2-O4-C5-C6 79°; O4-C5-C6-C7 70°; C5-C6-C7-O8 13°; C6-C7-C9-C10 162°, 1.38
- 4: C1-C2-O4-C5 -180°; C2-O4-C5-C6 -82°; O4-C5-C6-C7 -75°; C5-C6-C7-O8 -114°; C6-C7-C9-C10 41°, 1.86
- 5: C1-C2-O4-C5 -180°; C2-O4-C5-C6 79°; O4-C5-C6-C7 176°; C5-C6-C7-O8 7°; C6-C7-C9-C10 64°, 2.02

CS[C@]1(C)CC[C@H](C(=O)Nc2ccccc2Sc2ncon2)C1:

- 1: C1-S2-C3-C4 -72°; C6-C7-C8-O9 -152°; C7-C8-N10-C11 -179°; C8-N10-C11-C12 -30°; C15-C16-S17-C18 104°, 0.00
- 2: C1-S2-C3-C4 -63°; C6-C7-C8-O9 144°; C7-C8-N10-C11 -168°; C8-N10-C11-C12 -1°; C15-C16-S17-C18 100°, 3.19
- 3: C1-S2-C3-C4 176°; C6-C7-C8-O9 112°; C7-C8-N10-C11 178°; C8-N10-C11-C12 3°; C15-C16-S17-C18 -111°, 3.83
- 4: C1-S2-C3-C4 173°; C6-C7-C8-O9 -82°; C7-C8-N10-C11 -177°; C8-N10-C11-C12 -10°; C15-C16-S17-C18 -103°, 4.31
- 5: C1-S2-C3-C4 -178°; C6-C7-C8-O9 5°; C7-C8-N10-C11 -178°; C8-N10-C11-C12 -6°; C15-C16-S17-C18 112°, 4.35